A relaxed molecule: calculated positions (Å); atoms in no particular order

atom  x (Å)   y (Å)   z (Å)
C1    -0.765  0.132   1.006
H2    -0.472  1.902   -0.999
H3    -3.824  0.214   -0.640
C4    -2.749  0.253   -0.509
C5    3.715   0.050   -0.173
H6    3.870   -0.500  0.754
H7    3.797   1.111   0.049
H8    4.459   -0.248  -0.902
H9    -2.359  1.217   -2.369
C10   -1.903  0.460   -1.731
H11   0.176   0.807   -2.226
O12   2.108   -0.937  -1.668
C13   2.347   -0.268  -0.698
O14   -0.893  -0.652  3.231
H15   0.008   -1.075  -0.591
H16   -0.661  -1.396  3.801
H17   -1.884  -0.463  -2.318
C18   -0.427  -0.955  2.001
C19   -2.249  0.120   0.720
H20   -2.907  -0.007  1.569
C21   -0.482  0.872   -1.361
C22   0.038   -0.036  -0.266
O23   1.396   0.290   0.079
O24   0.161   -1.976  1.764
H25   -0.500  1.082   1.479

Bonds of each atom but hydrogen, with their lengths:
C1: C18 1.512, C19 1.511, C22 1.514, H25 1.094
C4: H3 1.084, C10 1.501, C19 1.333
C5: H6 1.089, H7 1.087, H8 1.083, C13 1.499
C10: C4 1.501, H9 1.090, H17 1.094, C21 1.525
O12: C13 1.202
C13: C5 1.499, O12 1.202, O23 1.349
O14: H16 0.966, C18 1.350
C18: C1 1.512, O14 1.350, O24 1.202
C19: C1 1.511, C4 1.333, H20 1.082
C21: H2 1.092, C10 1.525, H11 1.089, C22 1.515
C22: C1 1.514, H15 1.089, C21 1.515, O23 1.439
O23: C13 1.349, C22 1.439
O24: C18 1.202

Double bonds: C4=C19, O12=C13, C18=O24

SMILES: CC(=O)O[C@@H]1CCC=C[C@H]1C(=O)O

Atoms in the order of the SMILES: C5, C13, O12, O23, C22, C21, C10, C4, C19, C1, C18, O24, O14